# Enthalpies of homolysis, computed (gas phase, 298.15 K, some bonds left out, machine-learned potential, ±0.03 eV)

## CSCC(=O)Nc1cccc(CN)c1

bond,radicals formed,enthalpy of homolysis (eV)
C-S,C[S] + [CH2]C(=O)Nc1cccc(CN)c1,3.073
C-N,[CH2]c1cccc(NC(=O)CSC)c1 + [NH2],3.189
C-S,[CH3] + NCc1cccc(NC(=O)C[S])c1,3.242
C-H,CSCC(=O)Nc1cccc([CH]N)c1 + [H],3.483
C-C,[CH2]SC + NCc1cccc(N[C]=O)c1,3.526
C-N,CSC[C]=O + [NH]c1cccc(CN)c1,3.715
C-H,CS[CH]C(=O)Nc1cccc(CN)c1 + [H],3.881
C-H,[CH2]SCC(=O)Nc1cccc(CN)c1 + [H],4.138
C-C,CSCC(=O)Nc1c[c]ccc1 + [CH2]N,4.141
N-H,CSCC(=O)[N]c1cccc(CN)c1 + [H],4.289
N-H,CSCC(=O)Nc1cccc(C[NH])c1 + [H],4.328
C-N,CSCC([NH])=O + NCc1c[c]ccc1,4.872
C-H,CSCC(=O)Nc1c[c]cc(CN)c1 + [H],4.879
C-H,CSCC(=O)Nc1[c]c(CN)ccc1 + [H],4.894
C-H,CSCC(=O)Nc1cc[c]c(CN)c1 + [H],4.911
C-H,CSCC(=O)Nc1[c]ccc(CN)c1 + [H],4.928

## NCN1CCC(CO)(Cc2ccccc2)C(Cl)C1

bond,radicals formed,enthalpy of homolysis (eV)
C-N,[CH2]N + OCC1(Cc2ccccc2)CC[N]CC1Cl,3.317
C-N,[NH2] + [CH2]N1CCC(CO)(Cc2ccccc2)C(Cl)C1,3.478
C-C,NCN1CC[C](Cc2ccccc2)C(Cl)C1 + [CH2]O,3.551
C-Cl,NCN1C[CH]C(CO)(Cc2ccccc2)CC1 + [Cl],3.713
C-H,NCN1CCC([CH]c2ccccc2)(CO)C(Cl)C1 + [H],3.922
C-H,NCN1[CH]CC(CO)(Cc2ccccc2)C(Cl)C1 + [H],3.960
C-H,N[CH]N1CCC(CO)(Cc2ccccc2)C(Cl)C1 + [H],3.965
C-H,NCN1[CH]C(Cl)C(CO)(Cc2ccccc2)CC1 + [H],4.018
C-O,[CH2]C1(Cc2ccccc2)CCN(CN)CC1Cl + [OH],4.131
C-H,NCN1CCC([CH]O)(Cc2ccccc2)C(Cl)C1 + [H],4.186
C-H,NCN1CCC(CO)(Cc2ccccc2)[C](Cl)C1 + [H],4.233
C-H,NCN1C[CH]C(CO)(Cc2ccccc2)C(Cl)C1 + [H],4.347
N-H,[NH]CN1CCC(CO)(Cc2ccccc2)C(Cl)C1 + [H],4.385
C-C,[CH2]C1(CO)CCN(CN)CC1Cl + [c]1ccccc1,4.441
O-H,NCN1CCC(C[O])(Cc2ccccc2)C(Cl)C1 + [H],4.535
C-H,NCN1CCC(CO)(Cc2[c]cccc2)C(Cl)C1 + [H],4.854
C-H,NCN1CCC(CO)(Cc2c[c]ccc2)C(Cl)C1 + [H],4.877
C-H,NCN1CCC(CO)(Cc2cc[c]cc2)C(Cl)C1 + [H],4.893

## CC(=O)Nc1ccccc1NC(C)=O

bond,radicals formed,enthalpy of homolysis (eV)
C-N,C[C]=O + CC(=O)Nc1ccccc1[NH],3.360
C-C,[CH3] + CC(=O)Nc1ccccc1N[C]=O,3.838
N-H,CC(=O)[N]c1ccccc1NC(C)=O + [H],3.967
C-H,[CH2]C(=O)Nc1ccccc1NC(C)=O + [H],4.250
C-N,CC([NH])=O + CC(=O)Nc1[c]cccc1,4.832
C-H,CC(=O)Nc1c[c]ccc1NC(C)=O + [H],4.908
C-H,CC(=O)Nc1[c]cccc1NC(C)=O + [H],4.919